## Reaction enthalpies from bond strengths (calculated, gas phase, 298.15 K, bond dissociation enthalpies in kcal/mol, ±0.6 kcal/mol)

CC(=O)c1cc(C(C)=O)cc(C2CC2)c1 + Cl (hydrogen chloride) → CC(=O)c1cc(C2CC2)cc(C(C)=O)c1Cl + [H][H] (hydrogen): ΔH 25.1 kcal/mol
  broken: C-H in CC(=O)c1cc(C(C)=O)cc(C2CC2)c1 111.7, Cl-H in Cl (hydrogen chloride) 103.0
  formed: C-Cl in CC(=O)c1cc(C2CC2)cc(C(C)=O)c1Cl 85.5, H-H in [H][H] (hydrogen) 104.1